**Conformers, calculated (isolated molecules, atoms numbered as in the SMILES, hydrogens last, ±0.4 kJ/mol)**

**CC(=O)NC[C@H](CN)CCBr**

{"conformer": "1", "shape": "C1-C2-N4-C5 -176°; C2-N4-C5-C6 110°; N4-C5-C6-C7 71°; C5-C6-C7-N8 -63°; C6-C7-N8-H21 171°; hydrogen bond N4-H···N8 2.24 Å", "relative_energy_kj_per_mol": 0.00}
{"conformer": "2", "shape": "C1-C2-N4-C5 -175°; C2-N4-C5-C6 109°; N4-C5-C6-C7 72°; C5-C6-C7-N8 -65°; C6-C7-N8-H21 166°; hydrogen bond N4-H···N8 2.21 Å", "relative_energy_kj_per_mol": 8.28}
{"conformer": "3", "shape": "C1-C2-N4-C5 176°; C2-N4-C5-C6 102°; N4-C5-C6-C7 61°; C5-C6-C7-N8 61°; C6-C7-N8-H21 56°", "relative_energy_kj_per_mol": 11.24}
{"conformer": "4", "shape": "C1-C2-N4-C5 -180°; C2-N4-C5-C6 -79°; N4-C5-C6-C7 -60°; C5-C6-C7-N8 -58°; C6-C7-N8-H21 173°", "relative_energy_kj_per_mol": 13.18}

**CC(=O)NCC[C@H](C)CF**

{"conformer": "1", "shape": "C1-C2-N4-C5 -177°; C2-N4-C5-C6 -100°; N4-C5-C6-C7 64°; C5-C6-C7-C8 -171°; C6-C7-C9-F10 60°", "relative_energy_kj_per_mol": 0.00}
{"conformer": "2", "shape": "C1-C2-N4-C5 179°; C2-N4-C5-C6 103°; N4-C5-C6-C7 -63°; C5-C6-C7-C8 -68°; C6-C7-C9-F10 -60°", "relative_energy_kj_per_mol": 1.30}
{"conformer": "3", "shape": "C1-C2-N4-C5 176°; C2-N4-C5-C6 -81°; N4-C5-C6-C7 -79°; C5-C6-C7-C8 179°; C6-C7-C9-F10 -74°", "relative_energy_kj_per_mol": 3.13}
{"conformer": "4", "shape": "C1-C2-N4-C5 175°; C2-N4-C5-C6 -81°; N4-C5-C6-C7 178°; C5-C6-C7-C8 -68°; C6-C7-C9-F10 -61°", "relative_energy_kj_per_mol": 5.20}
{"conformer": "5", "shape": "C1-C2-N4-C5 177°; C2-N4-C5-C6 -76°; N4-C5-C6-C7 -59°; C5-C6-C7-C8 -62°; C6-C7-C9-F10 -175°", "relative_energy_kj_per_mol": 5.42}

**CC(=O)O[C@H](CCC=O)CC(N)=O**

{"conformer": "1", "shape": "C1-C2-O4-C5 179°; C2-O4-C5-C6 -163°; O4-C5-C6-C7 62°; C5-C6-C7-C8 68°; C6-C7-C8-O9 1°; hydrogen bond N12-H···O3 2.25 Å", "relative_energy_kj_per_mol": 0.00}
{"conformer": "2", "shape": "C1-C2-O4-C5 -180°; C2-O4-C5-C6 -171°; O4-C5-C6-C7 59°; C5-C6-C7-C8 70°; C6-C7-C8-O9 3°", "relative_energy_kj_per_mol": 2.19}
{"conformer": "3", "shape": "C1-C2-O4-C5 179°; C2-O4-C5-C6 -155°; O4-C5-C6-C7 -67°; C5-C6-C7-C8 170°; C6-C7-C8-O9 -2°", "relative_energy_kj_per_mol": 3.28}
{"conformer": "4", "shape": "C1-C2-O4-C5 -180°; C2-O4-C5-C6 -164°; O4-C5-C6-C7 -53°; C5-C6-C7-C8 72°; C6-C7-C8-O9 -141°; hydrogen bond N12-H···O3 2.22 Å", "relative_energy_kj_per_mol": 4.67}
{"conformer": "5", "shape": "C1-C2-O4-C5 -179°; C2-O4-C5-C6 -80°; O4-C5-C6-C7 -62°; C5-C6-C7-C8 -88°; C6-C7-C8-O9 118°", "relative_energy_kj_per_mol": 5.41}

**CC(=O)O[C@H](CCS)CC1CC1**

{"conformer": "1", "shape": "C1-C2-O4-C5 -179°; C2-O4-C5-C6 -156°; O4-C5-C6-C7 63°; C5-C6-C7-S8 177°; C6-C7-S8-H21 63°", "relative_energy_kj_per_mol": 0.00}
{"conformer": "2", "shape": "C1-C2-O4-C5 180°; C2-O4-C5-C6 -105°; O4-C5-C6-C7 62°; C5-C6-C7-S8 177°; C6-C7-S8-H21 62°", "relative_energy_kj_per_mol": 1.38}
{"conformer": "3", "shape": "C1-C2-O4-C5 -179°; C2-O4-C5-C6 -158°; O4-C5-C6-C7 66°; C5-C6-C7-S8 178°; C6-C7-S8-H21 64°", "relative_energy_kj_per_mol": 3.64}
{"conformer": "4", "shape": "C1-C2-O4-C5 -180°; C2-O4-C5-C6 -82°; O4-C5-C6-C7 -62°; C5-C6-C7-S8 179°; C6-C7-S8-H21 -58°", "relative_energy_kj_per_mol": 3.72}
{"conformer": "5", "shape": "C1-C2-O4-C5 180°; C2-O4-C5-C6 -82°; O4-C5-C6-C7 -57°; C5-C6-C7-S8 -179°; C6-C7-S8-H21 -59°", "relative_energy_kj_per_mol": 4.53}

**CC(=O)O[C@H](CO)CCC(C)(C)C**

{"conformer": "1", "shape": "C1-C2-O4-C5 178°; C2-O4-C5-C6 58°; O4-C5-C6-O7 -95°; C5-C6-O7-H20 57°; O4-C5-C8-C9 -169°; hydrogen bond O7-H···O3 1.88 Å", "relative_energy_kj_per_mol": 0.00}
{"conformer": "2", "shape": "C1-C2-O4-C5 -179°; C2-O4-C5-C6 -156°; O4-C5-C6-O7 60°; C5-C6-O7-H20 -57°; O4-C5-C8-C9 -175°", "relative_energy_kj_per_mol": 0.15}
{"conformer": "3", "shape": "C1-C2-O4-C5 -179°; C2-O4-C5-C6 -88°; O4-C5-C6-O7 -62°; C5-C6-O7-H20 58°; O4-C5-C8-C9 -64°", "relative_energy_kj_per_mol": 0.95}
{"conformer": "4", "shape": "C1-C2-O4-C5 180°; C2-O4-C5-C6 -158°; O4-C5-C6-O7 63°; C5-C6-O7-H20 -59°; O4-C5-C8-C9 59°", "relative_energy_kj_per_mol": 1.72}
{"conformer": "5", "shape": "C1-C2-O4-C5 -179°; C2-O4-C5-C6 -86°; O4-C5-C6-O7 -66°; C5-C6-O7-H20 59°; O4-C5-C8-C9 -178°", "relative_energy_kj_per_mol": 1.82}

**CC(=O)O[C@H](CO)CCC=O**

{"conformer": "1", "shape": "C1-C2-O4-C5 178°; C2-O4-C5-C6 -80°; O4-C5-C6-O7 -62°; C5-C6-O7-H18 -79°; O4-C5-C8-C9 -172°; hydrogen bond O7-H···O11 1.97 Å", "relative_energy_kj_per_mol": 0.00}
{"conformer": "2", "shape": "C1-C2-O4-C5 -169°; C2-O4-C5-C6 -85°; O4-C5-C6-O7 83°; C5-C6-O7-H18 -28°; O4-C5-C8-C9 -57°; hydrogen bond O7-H···O3 1.93 Å", "relative_energy_kj_per_mol": 0.15}
{"conformer": "3", "shape": "C1-C2-O4-C5 178°; C2-O4-C5-C6 -140°; O4-C5-C6-O7 61°; C5-C6-O7-H18 -61°; O4-C5-C8-C9 -65°", "relative_energy_kj_per_mol": 2.87}
{"conformer": "4", "shape": "C1-C2-O4-C5 180°; C2-O4-C5-C6 -62°; O4-C5-C6-O7 101°; C5-C6-O7-H18 -56°; O4-C5-C8-C9 64°; hydrogen bond O7-H···O3 1.94 Å", "relative_energy_kj_per_mol": 5.11}
{"conformer": "5", "shape": "C1-C2-O4-C5 -179°; C2-O4-C5-C6 -83°; O4-C5-C6-O7 174°; C5-C6-O7-H18 -79°; O4-C5-C8-C9 -65°", "relative_energy_kj_per_mol": 6.56}